Reaction energies (calculated, isolated molecules, 298.15 K, from a machine-learned potential, ±3 kJ/mol):

reaction: type; reaction enthalpy (kJ/mol)
- CN(C)c1nc(C#N)cs1 + chlorine, ClCl -> CN(C)c1nc(C#N)c(Cl)s1 + hydrogen chloride, Cl: chlorination of the aromatic ring; -98.5
- CN(C)c1nc(C#N)cs1 + chlorine, ClCl -> CN(CCl)c1nc(C#N)cs1 + hydrogen chloride, Cl: chlorination of a saturated carbon; -128.2
- CN(C)c1nc(CN)cs1 + chlorine, ClCl -> CN(CCl)c1nc(CN)cs1 + hydrogen chloride, Cl: chlorination of a saturated carbon; -133.2
- CN(C)c1nc(CN)cs1 + methane, C -> methylamine, CN + Cc1csc(N(C)C)n1: exchange of groups with methane; 19.0